Calculated geometry and vibrations (isolated molecules, Å, at the energy minimum):

O[C@H](Cc1ccccc1)C[C@H]1CO1, C11H14O2

27
C11H14O2
O -2.517 -1.043 -0.943
C -1.243 -0.557 -0.565
C -1.115 -0.804 0.935
C 0.261 -0.506 1.460
C 0.524 0.663 2.174
C 1.808 0.955 2.622
C 2.854 0.078 2.359
C 2.605 -1.094 1.651
C 1.319 -1.381 1.208
C -1.085 0.918 -0.908
C -1.093 1.239 -2.379
C -0.567 0.349 -3.411
O -1.985 0.483 -3.221
H -2.665 -0.753 -1.851
H -0.455 -1.134 -1.066
H -1.862 -0.197 1.449
H -1.371 -1.850 1.109
H -0.288 1.348 2.384
H 1.991 1.864 3.177
H 3.852 0.301 2.707
H 3.411 -1.785 1.449
H 1.130 -2.300 0.665
H -0.147 1.292 -0.491
H -1.898 1.465 -0.425
H -1.103 2.298 -2.614
H -0.164 -0.617 -3.137
H -0.199 0.769 -4.338

Vibrational wavenumbers, cm⁻¹: 30, 38, 61, 91, 154, 198, 219, 328, 354, 360, 379, 412, 450, 503, 593, 605, 612, 629, 713, 760, 766, 837, 845, 860, 865, 917, 932, 960, 988, 1005, 1009, 1019, 1050, 1067, 1077, 1098, 1113, 1130, 1165, 1172, 1182, 1198, 1200, 1233, 1259, 1299, 1309, 1330, 1347, 1357, 1366, 1397, 1448, 1462, 1474, 1487, 1497, 1533, 1540, 1632, 1654, 2981, 3032, 3050, 3081, 3100, 3123, 3135, 3167, 3170, 3185, 3195, 3207, 3216, 3739
Zero-point energy: 604 kJ/mol
Entropy at 298.15 K (vibrations below 60 cm^-1 counted as 60): 454.0 J/(mol K)
Rotational constants (GHz): 1.619, 0.407, 0.386

CN(C)c1cocn1, C5H8N2O

16
C5H8N2O
C -0.034 -1.015 -1.555
N -0.031 0.244 -0.842
C -1.241 1.026 -1.035
C 0.392 0.132 0.469
C 0.959 -0.920 1.117
O 1.281 -0.499 2.390
C 0.860 0.773 2.428
N 0.327 1.214 1.339
H -0.749 -1.733 -1.130
H -0.296 -0.835 -2.594
H 0.961 -1.456 -1.523
H -1.151 1.967 -0.503
H -2.133 0.499 -0.673
H -1.360 1.226 -2.098
H 1.213 -1.929 0.861
H 1.002 1.307 3.350

Vibrational wavenumbers, cm⁻¹: 88, 166, 214, 230, 260, 372, 389, 509, 620, 626, 662, 734, 859, 926, 943, 1018, 1081, 1085, 1129, 1157, 1185, 1229, 1238, 1290, 1356, 1391, 1445, 1470, 1496, 1505, 1509, 1523, 1566, 1655, 2967, 2981, 3083, 3100, 3133, 3165, 3282, 3316
Zero-point energy: 347 kJ/mol
Entropy at 298.15 K (vibrations below 60 cm^-1 counted as 60): 355.1 J/(mol K)
Rotational constants (GHz): 4.722, 1.641, 1.260

Cc1ccc([C@H](Br)CCC#N)cc1, C11H12BrN

25
C11H12BrN
C 1.111 2.224 2.984
C 0.489 1.315 1.963
C -0.322 1.820 0.951
C -0.922 0.972 0.024
C -0.718 -0.403 0.088
C -1.304 -1.287 -0.969
Br -2.454 -2.665 -0.174
C -0.258 -1.989 -1.825
C 0.688 -0.989 -2.499
C -0.038 -0.018 -3.318
N -0.650 0.742 -3.940
C 0.096 -0.916 1.100
C 0.689 -0.067 2.021
H 0.508 2.253 3.893
H 2.106 1.880 3.261
H 1.193 3.241 2.607
H -0.487 2.887 0.881
H -1.541 1.384 -0.763
H -1.979 -0.713 -1.599
H -0.758 -2.596 -2.579
H 0.335 -2.657 -1.201
H 1.398 -1.516 -3.134
H 1.255 -0.438 -1.748
H 0.249 -1.985 1.176
H 1.316 -0.480 2.801

Vibrational wavenumbers, cm⁻¹: 31, 36, 42, 68, 83, 143, 161, 179, 233, 291, 318, 352, 370, 408, 416, 507, 537, 573, 644, 684, 730, 762, 819, 836, 850, 854, 881, 966, 987, 1006, 1014, 1037, 1043, 1065, 1095, 1134, 1196, 1204, 1206, 1228, 1243, 1267, 1319, 1339, 1360, 1368, 1391, 1419, 1448, 1476, 1491, 1497, 1502, 1554, 1624, 1664, 2295, 3041, 3065, 3068, 3108, 3108, 3117, 3126, 3130, 3169, 3172, 3185, 3188
Zero-point energy: 531 kJ/mol
Entropy at 298.15 K (vibrations below 60 cm^-1 counted as 60): 492.3 J/(mol K)
Rotational constants (GHz): 0.680, 0.416, 0.295

CN(C)/C=C\c1cccc(-c2ccc(F)cc2)c1, C16H16FN

34
C16H16FN
C 2.881 0.558 3.039
N 2.269 0.036 1.831
C 1.431 -1.120 2.120
C 3.170 -0.111 0.772
C 2.902 -0.446 -0.505
C 1.609 -0.630 -1.169
C 1.549 -1.389 -2.343
C 0.345 -1.562 -3.014
C -0.816 -0.969 -2.536
C -0.779 -0.187 -1.378
C -2.006 0.461 -0.864
C -1.965 1.748 -0.322
C -3.113 2.361 0.163
C -4.308 1.669 0.102
F -5.424 2.255 0.568
C -4.393 0.393 -0.423
C -3.235 -0.204 -0.905
C 0.434 -0.028 -0.707
H 3.441 1.461 2.809
H 3.557 -0.168 3.511
H 2.101 0.814 3.754
H 0.635 -0.825 2.802
H 0.980 -1.505 1.212
H 2.014 -1.924 2.588
H 4.208 0.085 1.026
H 3.770 -0.568 -1.141
H 2.452 -1.848 -2.724
H 0.313 -2.153 -3.919
H -1.746 -1.087 -3.075
H -1.027 2.285 -0.298
H -3.093 3.360 0.573
H -5.344 -0.118 -0.442
H -3.282 -1.210 -1.300
H 0.471 0.564 0.198

Vibrational wavenumbers, cm⁻¹: 30, 42, 59, 70, 99, 104, 161, 180, 204, 222, 244, 290, 292, 315, 323, 395, 403, 424, 434, 454, 497, 526, 544, 567, 623, 649, 696, 715, 733, 744, 756, 813, 818, 831, 850, 856, 916, 929, 949, 952, 964, 979, 993, 1014, 1033, 1059, 1072, 1079, 1113, 1113, 1126, 1177, 1177, 1188, 1200, 1233, 1264, 1276, 1290, 1309, 1320, 1331, 1348, 1364, 1428, 1447, 1449, 1470, 1482, 1497, 1504, 1509, 1516, 1526, 1555, 1621, 1638, 1649, 1658, 1687, 2967, 2982, 3087, 3088, 3124, 3137, 3160, 3172, 3175, 3183, 3187, 3190, 3192, 3200, 3215, 3215
Zero-point energy: 734 kJ/mol
Entropy at 298.15 K (vibrations below 60 cm^-1 counted as 60): 537.8 J/(mol K)
Rotational constants (GHz): 0.620, 0.234, 0.182

N#C[C@H](N)Oc1nnsc1F, C4H3FN4OS

14
C4H3FN4OS
N -2.605 2.524 0.917
C -1.981 1.573 0.717
C -1.201 0.349 0.471
N -1.111 -0.424 1.649
O 0.057 0.844 -0.067
C 0.816 -0.092 -0.657
N 0.488 -1.404 -0.676
N 1.348 -2.156 -1.298
S 2.632 -1.269 -1.896
C 2.001 0.180 -1.295
F 2.561 1.364 -1.432
H -1.684 -0.242 -0.305
H -0.669 -1.313 1.467
H -0.654 0.065 2.404

Vibrational wavenumbers, cm⁻¹: 40, 61, 109, 187, 213, 234, 274, 337, 410, 419, 446, 525, 539, 582, 597, 683, 692, 750, 773, 843, 892, 946, 1102, 1165, 1233, 1242, 1294, 1367, 1403, 1444, 1622, 1663, 2312, 3105, 3538, 3640
Zero-point energy: 219 kJ/mol
Entropy at 298.15 K (vibrations below 60 cm^-1 counted as 60): 417.3 J/(mol K)
Rotational constants (GHz): 2.188, 0.563, 0.469

C#C/C=[N+](/C)[O-], C4H5NO

11
C4H5NO
C -2.731 0.811 -0.909
C -1.556 0.619 -0.706
C -0.175 0.430 -0.508
N 0.268 -0.375 0.437
C 1.715 -0.548 0.619
O -0.461 -1.031 1.228
H -3.768 0.966 -1.073
H 0.560 0.930 -1.115
H 1.951 -0.244 1.633
H 2.264 0.047 -0.103
H 1.932 -1.604 0.497

Vibrational wavenumbers, cm⁻¹: 128, 145, 170, 383, 413, 444, 602, 617, 628, 673, 710, 990, 1032, 1123, 1148, 1240, 1435, 1466, 1478, 1503, 1604, 2158, 3077, 3175, 3179, 3247, 3464
Zero-point energy: 217 kJ/mol
Entropy at 298.15 K (vibrations below 60 cm^-1 counted as 60): 329.4 J/(mol K)
Rotational constants (GHz): 10.926, 2.256, 1.892